Vibrations, computed (gas phase, harmonic)

CC(C)(C)[C@H](O)Cc1ccccc1[C@@H](CN)Oc1cn[nH]n1, C16H24N4O2

Vibrational wavenumbers, cm⁻¹: 25, 31, 45, 46, 64, 71, 91, 104, 154, 168, 180, 196, 214, 235, 238, 254, 268, 287, 304, 326, 339, 356, 369, 376, 385, 401, 432, 448, 454, 461, 517, 535, 562, 591, 615, 628, 698, 723, 744, 759, 768, 780, 786, 806, 834, 852, 878, 894, 922, 935, 952, 953, 962, 970, 972, 980, 1001, 1014, 1030, 1041, 1057, 1060, 1073, 1080, 1103, 1117, 1149, 1160, 1171, 1177, 1200, 1204, 1211, 1226, 1250, 1260, 1261, 1287, 1308, 1312, 1322, 1337, 1346, 1357, 1377, 1380, 1397, 1399, 1403, 1423, 1425, 1438, 1474, 1483, 1486, 1491, 1497, 1503, 1510, 1515, 1516, 1516, 1529, 1530, 1591, 1627, 1650, 1652, 2964, 3023, 3025, 3026, 3031, 3066, 3091, 3097, 3099, 3103, 3108, 3121, 3121, 3125, 3138, 3165, 3173, 3189, 3204, 3290, 3492, 3506, 3591, 3696
Zero-point energy: 1036.6 kJ/mol
Entropy at 298.15 K (vibrations below 60 cm^-1 counted as 60): 633.6 J/(mol K)
Rotational constants (GHz): 0.363, 0.201, 0.176

CC(C)(C)[C@H](O)Cc1nncs1, C8H14N2OS

Vibrational wavenumbers, cm⁻¹: 23, 61, 68, 126, 210, 222, 238, 262, 262, 269, 299, 332, 362, 382, 450, 493, 531, 561, 598, 611, 633, 723, 777, 808, 826, 875, 914, 938, 953, 956, 965, 1028, 1038, 1062, 1084, 1118, 1156, 1213, 1243, 1253, 1267, 1288, 1336, 1347, 1392, 1400, 1402, 1425, 1452, 1458, 1467, 1486, 1493, 1498, 1507, 1512, 1518, 1530, 2977, 3026, 3030, 3034, 3055, 3097, 3100, 3102, 3107, 3113, 3128, 3139, 3248, 3716
Zero-point energy: 571.7 kJ/mol
Entropy at 298.15 K (vibrations below 60 cm^-1 counted as 60): 463.9 J/(mol K)
Rotational constants (GHz): 1.916, 0.418, 0.378

CC(C)(C)[C@H](O)[P@](CCl)[C@@H]1CC[C@@H](CCO)CO1, C13H26ClO3P

Vibrational wavenumbers, cm⁻¹: 10, 31, 40, 63, 73, 77, 107, 130, 156, 180, 190, 204, 216, 227, 239, 251, 264, 274, 279, 297, 302, 306, 334, 351, 371, 378, 396, 423, 437, 473, 506, 511, 555, 602, 626, 667, 724, 759, 776, 791, 801, 831, 853, 906, 909, 922, 929, 951, 954, 961, 964, 1013, 1025, 1039, 1045, 1054, 1064, 1086, 1110, 1111, 1130, 1137, 1149, 1196, 1202, 1220, 1224, 1248, 1253, 1266, 1276, 1287, 1294, 1325, 1334, 1340, 1348, 1356, 1380, 1391, 1396, 1399, 1401, 1407, 1422, 1426, 1432, 1454, 1463, 1480, 1484, 1489, 1494, 1497, 1502, 1509, 1511, 1512, 1525, 1525, 2982, 3001, 3002, 3011, 3017, 3021, 3026, 3026, 3030, 3035, 3054, 3055, 3075, 3086, 3093, 3093, 3098, 3102, 3104, 3108, 3109, 3111, 3132, 3143, 3688, 3839
Zero-point energy: 1009.9 kJ/mol
Entropy at 298.15 K (vibrations below 60 cm^-1 counted as 60): 627.8 J/(mol K)
Rotational constants (GHz): 0.456, 0.207, 0.159

CC(C)(C)[C@H](O)[Si](C)(C)c1ccoc1[C@@H](CF)n1cncn1, C15H24FN3O2Si

Vibrational wavenumbers, cm⁻¹: 27, 36, 41, 58, 72, 78, 85, 109, 134, 143, 148, 153, 158, 175, 187, 201, 208, 223, 238, 246, 252, 267, 274, 290, 308, 312, 329, 360, 369, 385, 418, 432, 456, 545, 569, 622, 649, 663, 676, 683, 689, 693, 721, 737, 757, 770, 788, 792, 830, 846, 858, 875, 888, 910, 911, 942, 953, 957, 961, 963, 981, 1014, 1023, 1028, 1046, 1062, 1078, 1089, 1123, 1168, 1171, 1188, 1210, 1232, 1237, 1241, 1264, 1270, 1284, 1287, 1290, 1296, 1316, 1323, 1346, 1378, 1392, 1402, 1404, 1404, 1408, 1428, 1433, 1460, 1462, 1468, 1476, 1481, 1485, 1489, 1491, 1508, 1511, 1514, 1522, 1545, 1549, 1612, 2982, 3023, 3026, 3027, 3028, 3032, 3065, 3080, 3096, 3098, 3102, 3104, 3106, 3108, 3116, 3118, 3120, 3127, 3128, 3252, 3269, 3288, 3289, 3649
Zero-point energy: 999.1 kJ/mol
Entropy at 298.15 K (vibrations below 60 cm^-1 counted as 60): 680.8 J/(mol K)
Rotational constants (GHz): 0.368, 0.221, 0.178

CC(C)(C)[C@H](O)c1cccc(NCC(=O)c2ccsn2)c1, C16H20N2O2S

Vibrational wavenumbers, cm⁻¹: 22, 28, 48, 53, 62, 79, 96, 118, 162, 186, 205, 226, 246, 258, 273, 279, 290, 300, 307, 316, 333, 352, 383, 400, 429, 447, 468, 487, 491, 526, 538, 547, 611, 646, 655, 663, 677, 715, 767, 768, 775, 801, 810, 846, 863, 892, 902, 916, 919, 922, 952, 957, 961, 966, 984, 1009, 1017, 1034, 1046, 1058, 1078, 1082, 1112, 1143, 1184, 1194, 1210, 1246, 1251, 1265, 1275, 1299, 1311, 1322, 1357, 1360, 1386, 1389, 1391, 1400, 1400, 1429, 1453, 1474, 1483, 1485, 1493, 1496, 1507, 1510, 1513, 1520, 1528, 1548, 1643, 1656, 1752, 2982, 3024, 3026, 3030, 3062, 3094, 3098, 3101, 3114, 3116, 3132, 3132, 3171, 3179, 3195, 3197, 3240, 3257, 3590, 3834
Zero-point energy: 884.1 kJ/mol
Entropy at 298.15 K (vibrations below 60 cm^-1 counted as 60): 615.4 J/(mol K)
Rotational constants (GHz): 0.359, 0.250, 0.176